Calculated electron affinities of radicals (isolated molecules, 298.15 K, ±2 kJ/mol):

radical,anion,electron affinity (kJ/mol)
CC(C)(C)C1CCC[C](C#N)O1,CC(C)(C)C1CCC[C-](C#N)O1,115.1
CC(=O)NCN=CC[NH],CC(=O)NCN=CC[NH-],124.8
[NH]CC(C=O)CC1CO1,[NH-]CC(C=O)CC1CO1,126.3
[CH2]C(=O)NCN=CCN,[CH2-]C(=O)NCN=CCN,181.1
[CH2]S(=O)C(=Cc1ccc(OC)cc1)C1CC1,[CH2-]S(=O)C(=Cc1ccc(OC)cc1)C1CC1,187.5
NC[C](C=O)CC1CO1,NC[C-](C=O)CC1CO1,194.5
Cc1cccc(N=Cc2ccc(C=N[O])cc2)c1,Cc1cccc(N=Cc2ccc(C=N[O-])cc2)c1,216.1
CN(C)[C](CC(=O)O)C(=O)NCS,CN(C)[C-](CC(=O)O)C(=O)NCS,220.2
[CH2]C(=O)c1cccc2cc(S)[nH]c12,[CH2-]C(=O)c1cccc2cc(S)[nH]c12,231.0
CN(C)C([CH]C(=O)O)C(=O)NCS,CN(C)C([CH-]C(=O)O)C(=O)NCS,243.5
CC(=O)c1cccc2cc([S])[nH]c12,CC(=O)c1cccc2cc([S-])[nH]c12,243.7
CC([O])C=CC(=O)c1ccccc1,CC([O-])C=CC(=O)c1ccccc1,245.4
CN(C)C(CC(=O)O)C(=O)NC[S],CN(C)C(CC(=O)O)C(=O)NC[S-],270.2
CC(=O)[N]CN=CCN,CC(=O)[N-]CN=CCN,279.2
CC(=O)c1cccc2c1[N]C(S)=C2,CC(=O)c1cccc2cc(S)[n-]c12,285.7
CN(C)C(CC(=O)O)C(=O)[N]CS,CN(C)C(CC(=O)O)C(=O)[N-]CS,366.7
CN(C)C(CC([O])=O)C(=O)NCS,CN(C)C(CC(=O)[O-])C(=O)NCS,394.7